**Conformers of CC(=O)[C@@H]1[C@@H](Cc2ccccc2)CN[C@@H]1Cl, calculated (isolated molecules, atoms numbered as in the SMILES, hydrogens last, machine-learned potential, ±0.1 kcal/mol)**

{"conformer": "1", "shape": "C1-C2-C4-C5 173°; C4-C5-C6-C7 -175°; C5-C6-C7-C8 -107°", "energy_above_the_lowest_kcal_per_mol": 0.00}
{"conformer": "2", "shape": "C1-C2-C4-C5 -173°; C4-C5-C6-C7 -54°; C5-C6-C7-C8 111°", "energy_above_the_lowest_kcal_per_mol": 0.25}
{"conformer": "3", "shape": "C1-C2-C4-C5 171°; C4-C5-C6-C7 53°; C5-C6-C7-C8 91°", "energy_above_the_lowest_kcal_per_mol": 0.62}